Reaction enthalpies from bond strengths, computed (gas phase, 298.15 K, bond dissociation enthalpies in kcal/mol, ±0.5 kcal/mol):

CSc1cncc(Cl)c1 + C (methane) → CC (ethane) + Sc1cncc(Cl)c1: ΔH 1.8 kcal/mol
  broken: C-S in CSc1cncc(Cl)c1 68.4, C-H in C (methane) 104.7
  formed: C-C in CC (ethane) 90.0, S-H in Sc1cncc(Cl)c1 81.3